# Calculated heats of reaction (isolated molecules, 298.15 K, from a machine-learned potential, ±0.7 kcal/mol)

reaction                                                                               type                                                 ΔH (kcal/mol)
O=[N+]([O-])c1ccc(C(CCCl)=NO)cc1 + hydrogen, [H][H] = O=[N+]([O-])c1ccc(C(CCCl)NO)cc1  hydrogenation of the C=N bond                        -13.2
OCC1CSC(F)C1 + hydrogen peroxide, OO = O=S1CC(CO)CC1F + water, O                       oxidation of the sulfur atom with hydrogen peroxide  -47.8
CC#CC(Br)CC(N)=O + hydrogen, [H][H] = CC=CC(Br)CC(N)=O                                 hydrogenation of the C#C bond to C=C                 -41.4
CSCS(=O)(=O)NCNC(C)=O + water, O = acetic acid, CC(=O)O + CSCS(=O)(=O)NCN              hydrolysis of the C(=O)-N bond                       6.4